## Vibrations (computed, isolated molecules, harmonic)

### C=C/C=C(/N)C(=O)CC(C)=O, C8H11NO2

Harmonic vibrations (cm^-1): 34, 59, 88, 130, 156, 173, 188, 213, 268, 317, 378, 422, 430, 465, 502, 537, 560, 616, 664, 702, 747, 774, 845, 888, 916, 933, 962, 1009, 1030, 1054, 1108, 1157, 1179, 1215, 1257, 1271, 1287, 1318, 1399, 1407, 1467, 1470, 1481, 1484, 1616, 1657, 1680, 1731, 1766, 3042, 3090, 3112, 3121, 3144, 3163, 3169, 3220, 3246, 3492, 3633
Zero-point energy: 469.2 kJ/mol
Entropy at 298.15 K (vibrations below 60 cm^-1 counted as 60): 449.7 J/(mol K)
Rotational constants (GHz): 2.334, 0.599, 0.512

### C=C/C=C(\N)C(=O)OC(C)=O, C7H9NO3

Harmonic vibrations (cm^-1): 33, 62, 72, 109, 120, 146, 176, 219, 288, 330, 367, 404, 441, 462, 492, 558, 602, 634, 681, 739, 775, 819, 875, 906, 929, 977, 1012, 1028, 1072, 1101, 1177, 1200, 1222, 1299, 1329, 1408, 1421, 1472, 1474, 1488, 1640, 1644, 1686, 1772, 1856, 3075, 3151, 3161, 3162, 3178, 3218, 3249, 3568, 3680
Zero-point energy: 406.5 kJ/mol
Entropy at 298.15 K (vibrations below 60 cm^-1 counted as 60): 454.8 J/(mol K)
Rotational constants (GHz): 1.961, 0.599, 0.479

### C=C/C=C(/N)C(=O)OC(F)(F)F, C6H6F3NO2

Harmonic vibrations (cm^-1): 34, 60, 102, 115, 123, 191, 195, 260, 335, 345, 397, 404, 413, 460, 531, 560, 607, 628, 662, 681, 703, 787, 891, 895, 909, 924, 982, 1021, 1132, 1186, 1212, 1242, 1272, 1284, 1299, 1334, 1427, 1471, 1626, 1643, 1676, 1803, 3127, 3150, 3236, 3255, 3570, 3684
Zero-point energy: 322.0 kJ/mol
Entropy at 298.15 K (vibrations below 60 cm^-1 counted as 60): 449.6 J/(mol K)
Rotational constants (GHz): 1.287, 0.660, 0.473

### C=C/C=C(\N)C(=O)OC(F)(F)F, C6H6F3NO2

Harmonic vibrations (cm^-1): 39, 66, 91, 113, 127, 163, 189, 266, 320, 352, 392, 409, 431, 476, 493, 568, 619, 628, 678, 681, 762, 776, 870, 881, 923, 931, 980, 1012, 1098, 1183, 1201, 1242, 1266, 1286, 1309, 1329, 1424, 1474, 1643, 1646, 1686, 1811, 3152, 3163, 3219, 3250, 3568, 3681
Zero-point energy: 322.2 kJ/mol
Entropy at 298.15 K (vibrations below 60 cm^-1 counted as 60): 451.4 J/(mol K)
Rotational constants (GHz): 1.670, 0.501, 0.414

### C=C/C=C(\N)C(=O)SC, C6H9NOS

Harmonic vibrations (cm^-1): 50, 97, 103, 133, 134, 153, 227, 285, 335, 380, 405, 443, 483, 552, 636, 676, 713, 744, 779, 845, 920, 954, 984, 985, 1012, 1042, 1132, 1199, 1283, 1327, 1357, 1409, 1467, 1471, 1480, 1633, 1641, 1686, 1697, 3065, 3149, 3160, 3165, 3169, 3188, 3248, 3558, 3674
Zero-point energy: 372.2 kJ/mol
Entropy at 298.15 K (vibrations below 60 cm^-1 counted as 60): 425.9 J/(mol K)
Rotational constants (GHz): 2.541, 0.778, 0.601

### C=C/C=C(/N)C(=O)c1ccc(C)cc1, C12H13NO

Harmonic vibrations (cm^-1): 5, 39, 56, 75, 107, 151, 174, 221, 254, 271, 311, 347, 375, 384, 415, 430, 451, 501, 556, 618, 644, 657, 686, 704, 725, 781, 815, 854, 860, 879, 905, 944, 980, 996, 1004, 1020, 1022, 1042, 1064, 1131, 1141, 1197, 1208, 1241, 1252, 1294, 1326, 1332, 1338, 1417, 1418, 1439, 1468, 1495, 1501, 1549, 1615, 1628, 1645, 1659, 1681, 1700, 3042, 3108, 3126, 3132, 3146, 3177, 3180, 3190, 3203, 3207, 3244, 3550, 3659
Zero-point energy: 579.9 kJ/mol
Entropy at 298.15 K (vibrations below 60 cm^-1 counted as 60): 490.3 J/(mol K)
Rotational constants (GHz): 1.067, 0.459, 0.362